## Geometry (calculated, isolated molecules, Å, at the energy minimum)

28
C10H10N2O5S
C 0.53 2.49 -0.38
O -2.06 2.05 0.16
H -2.27 -3.74 0.61
C 1.15 -1.66 0.55
H 4.27 -0.37 1.25
C -0.35 0.12 -0.07
S -2.02 0.70 -0.33
C -0.11 -1.25 0.14
H -2.09 -0.32 -2.42
C 1.94 0.61 0.46
H 0.51 4.36 0.33
O -1.49 -2.44 -1.36
H -1.48 1.38 -2.49
H 0.52 3.16 1.54
C 0.68 1.05 0.06
O 0.37 2.75 -1.55
C -2.22 0.70 -2.07
N -1.51 -3.11 0.81
N 0.73 3.42 0.59
O 3.79 -2.32 1.43
C -1.14 -2.29 -0.21
H 1.35 -2.71 0.73
H 2.75 1.33 0.56
H -3.23 1.06 -2.25
O -2.89 -0.28 0.26
C 3.52 -1.17 1.17
H -1.43 -2.77 1.75
C 2.17 -0.73 0.73

Structure: CS(=O)(=O)c1c(C(N)=O)cc(C=O)cc1C(N)=O

17
C5H10OS
H 0.80 0.92 0.91
H 1.81 -1.14 -1.19
C -1.05 0.82 -1.17
H -1.36 0.64 -2.20
O 0.86 -1.13 1.45
H 1.67 0.58 -1.57
H -1.95 0.87 -0.56
C -0.11 -0.28 -0.69
C -0.41 -0.63 1.86
H -1.24 -1.29 1.67
H -0.63 -1.24 -0.72
C 0.28 -0.02 0.73
S -0.55 0.12 3.47
C 1.14 -0.37 -1.57
H 0.44 1.00 3.31
H -0.56 1.79 -1.14
H 0.87 -0.62 -2.60

Structure: CC(C)[C@@H]1O[C@H]1S

45
C20H22N2O
H 4.68 -1.94 -2.44
C -1.61 -2.01 -0.02
C -1.03 0.35 -0.25
H 1.54 1.48 0.14
H -0.19 0.93 -2.99
C 0.44 1.33 -2.20
O -4.19 -1.23 3.07
H 0.32 2.34 1.07
C 0.69 2.17 0.07
H 1.10 -1.32 0.89
C -1.42 2.59 -1.34
H -1.55 2.74 1.22
C -2.08 1.86 1.53
H -3.06 -2.58 1.44
H 2.82 -1.01 2.51
C -2.49 -1.78 0.99
H -2.15 2.86 -0.59
H -3.03 2.94 3.09
H 1.31 0.69 -2.06
H 1.06 3.12 -0.33
C -0.35 1.57 -0.90
C 2.57 -1.75 -2.13
C 3.89 -1.81 -1.71
H 0.81 2.30 -2.54
C -2.63 -0.47 1.47
H 0.08 -0.98 -2.61
C -1.90 0.59 0.89
H -1.97 2.19 -2.19
N -3.64 0.97 3.14
C -3.49 -0.19 2.57
H -1.46 -3.03 -0.37
H -0.92 3.51 -1.68
C 0.12 -1.52 -1.67
H 5.25 -1.76 -0.04
C 4.22 -1.70 -0.36
C 3.21 -1.53 0.58
C 1.55 -1.57 -1.19
N 3.51 -1.48 1.94
H -4.70 -0.87 3.80
C -2.91 1.99 2.60
H 4.44 -1.15 2.15
C -0.87 -0.98 -0.65
H -0.19 -2.54 -1.90
H 2.33 -1.82 -3.18
C 1.88 -1.46 0.16

Structure: CC(C)(C)c1c(Cc2cccc(N)c2)ccc2c(O)nccc12